# Conformers, computed (gas phase, atoms numbered as in the SMILES, hydrogens last, machine-learned potential, ±0.4 kJ/mol)

## CC(=O)c1cc2ccc(C(=O)O)cc2o1

conformer: shape, relative energy (kJ/mol)
1: C1-C2-C4-C5 179°; C8-C9-C10-O11 0°; C9-C10-O12-H22 -180°, 0.0
2: C1-C2-C4-C5 -179°; C8-C9-C10-O11 -180°; C9-C10-O12-H22 -180°, 0.2
3: C1-C2-C4-C5 0°; C8-C9-C10-O11 -1°; C9-C10-O12-H22 180°, 5.9
4: C1-C2-C4-C5 -1°; C8-C9-C10-O11 179°; C9-C10-O12-H22 180°, 6.9
5: C1-C2-C4-C5 178°; C8-C9-C10-O11 159°; C9-C10-O12-H22 -7°, 26.3

## CC(=O)c1cc2ccc(C(F)(F)F)cc2o1

1: C1-C2-C4-C5 180°; C8-C9-C10-F11 61°, 0.0
2: C1-C2-C4-C5 0°; C8-C9-C10-F11 -178°, 5.9

## CC(=O)c1cc2ccc(C)cc2o1

1: C1-C2-C4-C5 -179°, 0.0
2: C1-C2-C4-C5 0°, 5.0

## CC(=O)c1cc2ccc(C=O)cc2o1

1: C1-C2-C4-C5 179°; C8-C9-C10-O11 179°, 0.0
2: C1-C2-C4-C5 -1°; C8-C9-C10-O11 -1°, 5.5

## CC(=O)c1cc2ccccc2o1

1: C1-C2-C4-C5 -180°, 0.0
2: C1-C2-C4-C5 0°, 5.5

## CC(=O)c1ccc2cc(Br)oc2c1

1: C1-C2-C4-C5 -180°, 0.0
2: C1-C2-C4-C5 0°, 0.0